Conformers, calculated (isolated molecules, atoms numbered as in the SMILES, hydrogens last, ±0.1 kcal/mol)

**O=C(N[C@@H]1CCO[C@@H]2CCO[C@@H]2C1)[C@@]12CCCS[C@@H]1CNCN2**

conformer,shape,energy above the lowest (kcal/mol)
1,O1-C2-N3-C4 1°; C2-N3-C4-C5 -76°; O1-C2-C14-C15 87°; hydrogen bond N23-H···O1 2.14 Å,0.00
2,O1-C2-N3-C4 8°; C2-N3-C4-C5 -162°; O1-C2-C14-C15 130°; hydrogen bond N23-H···O1 2.00 Å,0.85
3,O1-C2-N3-C4 2°; C2-N3-C4-C5 -150°; O1-C2-C14-C15 88°; hydrogen bond N23-H···O1 2.14 Å,1.45
4,O1-C2-N3-C4 -3°; C2-N3-C4-C5 -78°; O1-C2-C14-C15 -114°,2.31
5,O1-C2-N3-C4 -6°; C2-N3-C4-C5 -155°; O1-C2-C14-C15 4°,3.14

**O=C(N[C@@H]1CCO[C@@H]2CCO[C@@H]2C1)[C@]12CCCS[C@@H]1CNCN2**

conformer,shape,energy above the lowest (kcal/mol)
1,O1-C2-N3-C4 -3°; C2-N3-C4-C5 -78°; O1-C2-C14-C15 -107°,0.00
2,O1-C2-N3-C4 3°; C2-N3-C4-C5 -78°; O1-C2-C14-C15 3°; hydrogen bond N3-H···N21 1.94 Å,1.47
3,O1-C2-N3-C4 4°; C2-N3-C4-C5 -158°; O1-C2-C14-C15 -86°; hydrogen bond N23-H···O1 2.16 Å,2.03
4,O1-C2-N3-C4 7°; C2-N3-C4-C5 -149°; O1-C2-C14-C15 8°; hydrogen bond N3-H···N21 1.95 Å,2.44
5,O1-C2-N3-C4 10°; C2-N3-C4-C5 -154°; O1-C2-C14-C15 8°; hydrogen bond N3-H···N21 1.94 Å,2.58

**O=C(N[C@@H]1CCO[C@@H]2CCO[C@H]2C1)[C@@]12CCCS[C@@H]1CNCN2**

conformer,shape,energy above the lowest (kcal/mol)
1,O1-C2-N3-C4 -1°; C2-N3-C4-C5 -75°; O1-C2-C14-C15 -85°,0.00
2,O1-C2-N3-C4 -1°; C2-N3-C4-C5 -83°; O1-C2-C14-C15 -97°,3.39
3,O1-C2-N3-C4 1°; C2-N3-C4-C5 -134°; O1-C2-C14-C15 99°,4.53
4,O1-C2-N3-C4 5°; C2-N3-C4-C5 -77°; O1-C2-C14-C15 123°; hydrogen bond N23-H···O1 2.01 Å,5.09
5,O1-C2-N3-C4 -5°; C2-N3-C4-C5 60°; O1-C2-C14-C15 -96°,5.78

**O=C(N[C@@H]1CCO[C@@H]2SCSC[C@H]21)[C@H]1CCCCS1**

conformer,shape,energy above the lowest (kcal/mol)
1,O1-C2-N3-C4 1°; C2-N3-C4-C5 -120°; O1-C2-C14-C15 83°,0.00
2,O1-C2-N3-C4 2°; C2-N3-C4-C5 67°; O1-C2-C14-C15 34°,1.08
3,O1-C2-N3-C4 -8°; C2-N3-C4-C5 -130°; O1-C2-C14-C15 -2°,1.33
4,O1-C2-N3-C4 -1°; C2-N3-C4-C5 64°; O1-C2-C14-C15 81°,2.03

**O=C(N[C@@H]1CCOC[C@@H]1C(F)F)N[C@]12CCC[C@@H]1CNCC2**

conformer,shape,energy above the lowest (kcal/mol)
1,O1-C2-N3-C4 -9°; C2-N3-C4-C5 -76°; C8-C9-C10-F11 176°; O1-C2-N13-C14 -9°; C2-N13-C14-C15 -61°; N3 on C4 axial; C10 on C9 equatorial; N13 on C14 axial; C15 on C14 equatorial; C17 on C18 equatorial,0.00
2,O1-C2-N3-C4 11°; C2-N3-C4-C5 -170°; C8-C9-C10-F11 -71°; O1-C2-N13-C14 10°; C2-N13-C14-C15 -71°; N3 on C4 equatorial; C10 on C9 axial; N13 on C14 axial; C15 on C14 equatorial; C17 on C18 equatorial,0.38
3,O1-C2-N3-C4 -14°; C2-N3-C4-C5 -79°; C8-C9-C10-F11 59°; O1-C2-N13-C14 -9°; C2-N13-C14-C15 -64°; N3 on C4 axial; C10 on C9 equatorial; N13 on C14 axial; C15 on C14 equatorial; C17 on C18 equatorial,0.47
4,O1-C2-N3-C4 10°; C2-N3-C4-C5 -74°; C8-C9-C10-F11 -54°; O1-C2-N13-C14 -167°; C2-N13-C14-C15 -72°; N3 on C4 axial; C10 on C9 equatorial; N13 on C14 axial; C15 on C14 equatorial; C17 on C18 equatorial,0.72
5,O1-C2-N3-C4 11°; C2-N3-C4-C5 -78°; C8-C9-C10-F11 -55°; O1-C2-N13-C14 14°; C2-N13-C14-C15 -66°; hydrogen bond N13-H···N20 2.21 Å,3.41

**O=C(N[C@@H]1CCOC[C@@H]1C(F)F)N[C@]12CCC[C@H]1CNCC2**

conformer,shape,energy above the lowest (kcal/mol)
1,O1-C2-N3-C4 14°; C2-N3-C4-C5 -160°; C8-C9-C10-F11 67°; O1-C2-N13-C14 10°; C2-N13-C14-C15 -68°; N3 on C4 equatorial; C10 on C9 axial; N13 on C14 equatorial; C15 on C14 axial; C17 on C18 equatorial,0.00
2,O1-C2-N3-C4 10°; C2-N3-C4-C5 -152°; C8-C9-C10-F11 67°; O1-C2-N13-C14 6°; C2-N13-C14-C15 -66°; N3 on C4 axial; C10 on C9 equatorial; N13 on C14 equatorial; C15 on C14 axial; C17 on C18 equatorial,0.41
3,O1-C2-N3-C4 -14°; C2-N3-C4-C5 -72°; C8-C9-C10-F11 159°; O1-C2-N13-C14 -10°; C2-N13-C14-C15 175°; N3 on C4 equatorial; C10 on C9 axial; N13 on C14 equatorial; C15 on C14 axial; C17 on C18 equatorial,3.53
4,O1-C2-N3-C4 11°; C2-N3-C4-C5 -152°; C8-C9-C10-F11 -50°; O1-C2-N13-C14 7°; C2-N13-C14-C15 60°,4.08
5,O1-C2-N3-C4 10°; C2-N3-C4-C5 -151°; C8-C9-C10-F11 -51°; O1-C2-N13-C14 -6°; C2-N13-C14-C15 166°; hydrogen bond N20-H···O1 2.18 Å,5.24